# Computed reaction enthalpies from bond strengths (isolated molecules, 298.15 K, bond dissociation enthalpies in kJ/mol, ±2 kJ/mol)

CC(C)(C)c1cscc1O + methane, C -> methanol, CO + CC(C)(C)c1ccsc1; broken O-C in CC(C)(C)c1cscc1O 461, C-H in methane, C 438; formed O-C in methanol, CO 384, C-H in CC(C)(C)c1ccsc1 479; ΔH 899 - 863 = 36 kJ/mol

NCOc1cccc(C=O)c1 + water, O -> NCO + O=Cc1cccc(O)c1; broken C-O in NCOc1cccc(C=O)c1 280, O-H in water, O 496; formed C-O in NCO 387, O-H in O=Cc1cccc(O)c1 374; ΔH 776 - 761 = 15 kJ/mol